# Electron affinities of radicals, computed (gas phase, 298.15 K, machine-learned potential, ±0.5 kcal/mol)

radical	anion	electron affinity (kcal/mol)
[C]#CC=C(CC=C)C1CC1	[C-]#CC=C(CC=C)C1CC1	69.1